A relaxed molecule, calculated positions (Å). Atoms in the order of the SMILES, hydrogens last

27
C12H13NO
O 0.693 -3.252 1.150
C -0.085 -2.349 0.986
C 0.138 -1.194 0.020
C 0.103 0.097 0.786
C 1.156 0.911 0.893
C 1.163 2.172 1.645
C 1.993 3.324 1.131
C 2.429 2.587 2.359
C -0.909 -1.297 -1.067
C -2.200 -0.801 -0.918
C -3.116 -0.980 -1.949
N -2.839 -1.607 -3.094
C -1.598 -2.083 -3.227
C -0.613 -1.960 -2.255
H -1.040 -2.309 1.544
H 1.126 -1.338 -0.416
H -0.820 0.358 1.292
H 2.084 0.643 0.395
H 0.231 2.431 2.130
H 2.548 3.159 0.219
H 1.591 4.318 1.246
H 2.323 3.079 3.313
H 3.277 1.925 2.278
H -2.503 -0.271 -0.027
H -4.124 -0.598 -1.850
H -1.381 -2.589 -4.158
H 0.371 -2.374 -2.424

Bonds of each atom but hydrogen, with their lengths:
O1: C2 1.203
C2: O1 1.203, C3 1.522, H15 1.107
C3: C2 1.522, C4 1.502, C9 1.513, H16 1.089
C4: C3 1.502, C5 1.335, H17 1.084
C5: C4 1.335, C6 1.468, H18 1.087
C6: C5 1.468, C7 1.510, C8 1.512, H19 1.082
C7: C6 1.510, C8 1.497, H20 1.080, H21 1.078
C8: C6 1.512, C7 1.497, H22 1.079, H23 1.079
C9: C3 1.513, C10 1.391, C14 1.392
C10: C9 1.391, C11 1.391, H24 1.080
C11: C10 1.391, N12 1.334, H25 1.082
N12: C11 1.334, C13 1.336
C13: N12 1.336, C14 1.389, H26 1.082
C14: C9 1.392, C13 1.389, H27 1.081

Double bonds: O1=C2, C4=C5
Aromatic bonds: C9:C10, C9:C14, C10:C11, C11:N12, N12:C13, C13:C14

C3 [C@H]: H16, C4, C9 anticlockwise seen from C2
C4=C5 E: C3 and C6 on opposite sides

SMILES: O=C[C@H](/C=C/C1CC1)c1ccncc1